Conformers, calculated (gas phase, atoms numbered as in the SMILES, hydrogens last, machine-learned potential, ±0.4 kJ/mol)

CS/C(=N\c1nnon1)C1CCCC1:

conformer: shape | ΔE (kJ/mol)
1: C1-S2-C3-N4 177°; C3-N4-C5-N6 83°; S2-C3-C10-C11 -80° | 0.0
2: C1-S2-C3-N4 -180°; C3-N4-C5-N6 -93°; S2-C3-C10-C11 -164° | 0.0
3: C1-S2-C3-N4 -16°; C3-N4-C5-N6 -64°; S2-C3-C10-C11 -89° | 0.8
4: C1-S2-C3-N4 -11°; C3-N4-C5-N6 -65°; S2-C3-C10-C11 -105° | 1.1
5: C1-S2-C3-N4 -24°; C3-N4-C5-N6 -58°; S2-C3-C10-C11 -78° | 4.6

C#CC/C=C\C=C\c1ccc(OC)cc1:

1: C2-C3-C4-C5 -126°; C4-C5-C6-C7 -179°; C6-C7-C8-C9 -177°; C10-C11-O12-C13 0° | 0.0
2: C2-C3-C4-C5 122°; C4-C5-C6-C7 180°; C6-C7-C8-C9 -179°; C10-C11-O12-C13 -1° | 0.0
3: C2-C3-C4-C5 -125°; C4-C5-C6-C7 -179°; C6-C7-C8-C9 -173°; C10-C11-O12-C13 179° | 0.8
4: C2-C3-C4-C5 -121°; C4-C5-C6-C7 -180°; C6-C7-C8-C9 0°; C10-C11-O12-C13 0° | 0.9
5: C2-C3-C4-C5 73°; C4-C5-C6-C7 179°; C6-C7-C8-C9 179°; C10-C11-O12-C13 179° | 2.4